Electron affinities of radicals, calculated (isolated molecules, 298.15 K, ±0.6 kcal/mol)

{"radical": "C[C](C(=O)NCC#N)c1ccccc1", "anion": "C[C-](C(=O)NCC#N)c1ccccc1", "electron_affinity_kcal_per_mol": 47.9}
{"radical": "CC(C(=O)[N]CC#N)c1ccccc1", "anion": "CC(C(=O)[N-]CC#N)c1ccccc1", "electron_affinity_kcal_per_mol": 81.7}
{"radical": "CC(C(=O)N[CH]C#N)c1ccccc1", "anion": "CC(C(=O)N[CH-]C#N)c1ccccc1", "electron_affinity_kcal_per_mol": 41.1}